Electron affinities of radicals (calculated, isolated molecules, 298.15 K, ±0.5 kcal/mol)

{"radical": "O=C(O)[CH]NC(=O)CS", "anion": "O=C(O)[CH-]NC(=O)CS", "electron_affinity_kcal_per_mol": 45.0}
{"radical": "O=C(O)[CH]NC(=O)CO", "anion": "O=C(O)[CH-]NC(=O)CO", "electron_affinity_kcal_per_mol": 47.3}
{"radical": "O=C(O)CNC(=O)[CH]O", "anion": "O=C(O)CNC(=O)[CH-]O", "electron_affinity_kcal_per_mol": 49.0}
{"radical": "O=C(O)CNC(=O)[CH]S", "anion": "O=C(O)CNC(=O)[CH-]S", "electron_affinity_kcal_per_mol": 58.6}
{"radical": "[O]CNC(=O)CC=O", "anion": "O=CCC(=O)NC[O-]", "electron_affinity_kcal_per_mol": 66.0}
{"radical": "O=C[CH]C(=O)NCO", "anion": "O=C[CH-]C(=O)NCO", "electron_affinity_kcal_per_mol": 71.8}
{"radical": "O=C(O)CNC(=O)C[S]", "anion": "O=C(O)CNC(=O)C[S-]", "electron_affinity_kcal_per_mol": 72.5}
{"radical": "O=C[CH]C(=O)NCF", "anion": "O=C[CH-]C(=O)NCF", "electron_affinity_kcal_per_mol": 73.1}
{"radical": "[O]CC(=O)NCC(=O)O", "anion": "O=C(O)CNC(=O)C[O-]", "electron_affinity_kcal_per_mol": 74.5}
{"radical": "O=C[CH]C(=O)NCCl", "anion": "O=C[CH-]C(=O)NCCl", "electron_affinity_kcal_per_mol": 75.2}
{"radical": "O=C[CH]C(=O)NCBr", "anion": "O=C[CH-]C(=O)NCBr", "electron_affinity_kcal_per_mol": 77.0}
{"radical": "O=CCC(=O)[N]CF", "anion": "O=CCC(=O)[N-]CF", "electron_affinity_kcal_per_mol": 79.5}
{"radical": "O=CCC(=O)[N]CO", "anion": "O=CCC(=O)[N-]CO", "electron_affinity_kcal_per_mol": 79.8}
{"radical": "O=CCC(=O)[N]CCl", "anion": "O=CCC(=O)[N-]CCl", "electron_affinity_kcal_per_mol": 85.3}
{"radical": "O=CCC(=O)[N]CBr", "anion": "O=CCC(=O)[N-]CBr", "electron_affinity_kcal_per_mol": 86.9}
{"radical": "O=C(O)C[N]C(=O)CS", "anion": "O=C(O)C[N-]C(=O)CS", "electron_affinity_kcal_per_mol": 89.8}
{"radical": "O=C(O)C[N]C(=O)CO", "anion": "O=C(O)C[N-]C(=O)CO", "electron_affinity_kcal_per_mol": 91.0}
{"radical": "[O]C(=O)CNC(=O)CS", "anion": "O=C([O-])CNC(=O)CS", "electron_affinity_kcal_per_mol": 95.8}
{"radical": "[O]C(=O)CNC(=O)CO", "anion": "O=C([O-])CNC(=O)CO", "electron_affinity_kcal_per_mol": 98.8}